# Calculated effects of one substituent (isolated molecules, 298.15 K, machine-learned potential, ±0.03 eV)

## Bond dissociation enthalpy

| substituent | molecule | product | bond dissociation enthalpy (eV) |
| --- | --- | --- | --- |
| isopropyl | CC(C)c1cccc(S(=O)(=O)NCC(C)(C)C)c1 | CC(C)c1[c]ccc(S(=O)(=O)NCC(C)(C)C)c1 + [H] | 4.893 |
| ethynyl | C#Cc1cccc(S(=O)(=O)NCC(C)(C)C)c1 | C#Cc1[c]ccc(S(=O)(=O)NCC(C)(C)C)c1 + [H] | 4.957 |
| carboxy | CC(C)(C)CNS(=O)(=O)c1cccc(C(=O)O)c1 | CC(C)(C)CNS(=O)(=O)c1cc[c]c(C(=O)O)c1 + [H] | 4.962 |
| formyl | CC(C)(C)CNS(=O)(=O)c1cccc(C=O)c1 | CC(C)(C)CNS(=O)(=O)c1cc[c]c(C=O)c1 + [H] | 4.946 |
| acetyl | CC(=O)c1cccc(S(=O)(=O)NCC(C)(C)C)c1 | CC(=O)c1[c]ccc(S(=O)(=O)NCC(C)(C)C)c1 + [H] | 4.896 |
| methoxy | COc1cccc(S(=O)(=O)NCC(C)(C)C)c1 | COc1[c]ccc(S(=O)(=O)NCC(C)(C)C)c1 + [H] | 4.920 |
| chloro | CC(C)(C)CNS(=O)(=O)c1cccc(Cl)c1 | CC(C)(C)CNS(=O)(=O)c1cc[c]c(Cl)c1 + [H] | 4.979 |
| fluoro | CC(C)(C)CNS(=O)(=O)c1cccc(F)c1 | CC(C)(C)CNS(=O)(=O)c1cc[c]c(F)c1 + [H] | 5.013 |
| hydroxymethyl | CC(C)(C)CNS(=O)(=O)c1cccc(CO)c1 | CC(C)(C)CNS(=O)(=O)c1cc[c]c(CO)c1 + [H] | 4.898 |
| carbamoyl | CC(C)(C)CNS(=O)(=O)c1cccc(C(N)=O)c1 | CC(C)(C)CNS(=O)(=O)c1cc[c]c(C(N)=O)c1 + [H] | 4.863 |
| amino | CC(C)(C)CNS(=O)(=O)c1cccc(N)c1 | CC(C)(C)CNS(=O)(=O)c1cc[c]c(N)c1 + [H] | 4.924 |
| H | CC(C)(C)CNS(=O)(=O)c1ccccc1 | CC(C)(C)CNS(=O)(=O)c1cc[c]cc1 + [H] | 4.901 |
| hydroxy | CC(C)(C)CNS(=O)(=O)c1cccc(O)c1 | CC(C)(C)CNS(=O)(=O)c1cc[c]c(O)c1 + [H] | 4.944 |
| nitro | CC(C)(C)CNS(=O)(=O)c1cccc([N+](=O)[O-])c1 | CC(C)(C)CNS(=O)(=O)c1cc[c]c([N+](=O)[O-])c1 + [H] | 5.029 |
| bromo | CC(C)(C)CNS(=O)(=O)c1cccc(Br)c1 | CC(C)(C)CNS(=O)(=O)c1cc[c]c(Br)c1 + [H] | 4.960 |
| cyano | CC(C)(C)CNS(=O)(=O)c1cccc(C#N)c1 | CC(C)(C)CNS(=O)(=O)c1cc[c]c(C#N)c1 + [H] | 4.983 |
| dimethylamino | CN(C)c1cccc(S(=O)(=O)NCC(C)(C)C)c1 | CN(C)c1[c]ccc(S(=O)(=O)NCC(C)(C)C)c1 + [H] | 4.840 |
| aminomethyl | CC(C)(C)CNS(=O)(=O)c1cccc(CN)c1 | CC(C)(C)CNS(=O)(=O)c1cc[c]c(CN)c1 + [H] | 4.903 |
| methyl | Cc1cccc(S(=O)(=O)NCC(C)(C)C)c1 | Cc1[c]ccc(S(=O)(=O)NCC(C)(C)C)c1 + [H] | 4.895 |
| vinyl | C=Cc1cccc(S(=O)(=O)NCC(C)(C)C)c1 | C=Cc1[c]ccc(S(=O)(=O)NCC(C)(C)C)c1 + [H] | 4.911 |

| substituent | molecule | product | bond dissociation enthalpy (eV) |
| --- | --- | --- | --- |
| hydroxymethyl | O=C(CC(F)(F)F)Nc1cccc(CO)c1 | O=C(CC(F)(F)F)Nc1[c]c(CO)ccc1 + [H] | 4.923 |
| methoxy | COc1cccc(NC(=O)CC(F)(F)F)c1 | COc1[c]c(NC(=O)CC(F)(F)F)ccc1 + [H] | 4.891 |
| acetamido | CC(=O)Nc1cccc(NC(=O)CC(F)(F)F)c1 | CC(=O)Nc1[c]c(NC(=O)CC(F)(F)F)ccc1 + [H] | 4.916 |
| ethynyl | C#Cc1cccc(NC(=O)CC(F)(F)F)c1 | C#Cc1[c]c(NC(=O)CC(F)(F)F)ccc1 + [H] | 4.968 |
| acetoxy | CC(=O)Oc1cccc(NC(=O)CC(F)(F)F)c1 | CC(=O)Oc1[c]c(NC(=O)CC(F)(F)F)ccc1 + [H] | 4.923 |
| methoxycarbonyl | COC(=O)c1cccc(NC(=O)CC(F)(F)F)c1 | COC(=O)c1[c]c(NC(=O)CC(F)(F)F)ccc1 + [H] | 4.967 |
| tert-butyl | CC(C)(C)c1cccc(NC(=O)CC(F)(F)F)c1 | CC(C)(C)c1[c]c(NC(=O)CC(F)(F)F)ccc1 + [H] | 4.846 |
| dimethylamino | CN(C)c1cccc(NC(=O)CC(F)(F)F)c1 | CN(C)c1[c]c(NC(=O)CC(F)(F)F)ccc1 + [H] | 4.831 |
| fluoro | O=C(CC(F)(F)F)Nc1cccc(F)c1 | O=C(CC(F)(F)F)Nc1[c]c(F)ccc1 + [H] | 5.019 |
| acetyl | CC(=O)c1cccc(NC(=O)CC(F)(F)F)c1 | CC(=O)c1[c]c(NC(=O)CC(F)(F)F)ccc1 + [H] | 4.870 |
| aminomethyl | NCc1cccc(NC(=O)CC(F)(F)F)c1 | NCc1[c]c(NC(=O)CC(F)(F)F)ccc1 + [H] | 4.900 |
| bromo | O=C(CC(F)(F)F)Nc1cccc(Br)c1 | O=C(CC(F)(F)F)Nc1[c]c(Br)ccc1 + [H] | 4.968 |
| carbamoyl | NC(=O)c1cccc(NC(=O)CC(F)(F)F)c1 | NC(=O)c1[c]c(NC(=O)CC(F)(F)F)ccc1 + [H] | 4.792 |
| mercapto | O=C(CC(F)(F)F)Nc1cccc(S)c1 | O=C(CC(F)(F)F)Nc1[c]c(S)ccc1 + [H] | 4.907 |
| isopropyl | CC(C)c1cccc(NC(=O)CC(F)(F)F)c1 | CC(C)c1[c]c(NC(=O)CC(F)(F)F)ccc1 + [H] | 4.877 |
| cyclopropyl | O=C(CC(F)(F)F)Nc1cccc(C2CC2)c1 | O=C(CC(F)(F)F)Nc1[c]c(C2CC2)ccc1 + [H] | 4.924 |
| methylsulfonyl | CS(=O)(=O)c1cccc(NC(=O)CC(F)(F)F)c1 | CS(=O)(=O)c1[c]c(NC(=O)CC(F)(F)F)ccc1 + [H] | 4.993 |
| hydroxy | O=C(CC(F)(F)F)Nc1cccc(O)c1 | O=C(CC(F)(F)F)Nc1[c]c(O)ccc1 + [H] | 4.931 |
| nitro | O=C(CC(F)(F)F)Nc1cccc([N+](=O)[O-])c1 | O=C(CC(F)(F)F)Nc1[c]c([N+](=O)[O-])ccc1 + [H] | 5.039 |
| trifluoromethyl | O=C(CC(F)(F)F)Nc1cccc(C(F)(F)F)c1 | O=C(CC(F)(F)F)Nc1[c]c(C(F)(F)F)ccc1 + [H] | 4.976 |

## Deprotonation enthalpy

| substituent | molecule | product | deprotonation enthalpy (eV) |
| --- | --- | --- | --- |
| methylthio | CSC(=O)CCC(C)=O | CSC(=O)[CH-]CC(C)=O | 15.303 |
| methoxy | COC(=O)CCC(C)=O | COC(=O)[CH-]CC(C)=O | 15.724 |
| phenyl | CC(=O)CCC(=O)c1ccccc1 | CC(=O)C[CH-]C(=O)c1ccccc1 | 15.245 |
| 4-chlorophenyl | CC(=O)CCC(=O)c1ccc(Cl)cc1 | CC(=O)C[CH-]C(=O)c1ccc(Cl)cc1 | 15.074 |
| formyl | CC(=O)CCC(=O)C=O | CC(=O)C[CH-]C(=O)C=O | 14.857 |
| 2-hydroxyethyl | CC(=O)CCC(=O)CCO | CC(=O)C[CH-]C(=O)CCO | 15.368 |
| 4-cyanophenyl | CC(=O)CCC(=O)c1ccc(C#N)cc1 | CC(=O)C[CH-]C(=O)c1ccc(C#N)cc1 | 14.814 |
| H | CC(=O)CCC=O | CC(=O)C[CH-]C=O | 15.368 |